# Vibrations (computed, isolated molecules, harmonic)

## CCCN(C)[C@]1(F)CC[C@](C(=O)O)(C(=O)OC)[C@@H]1Cl, C12H19ClFNO4

Frequencies (harmonic, cm-1): 24, 51, 58, 72, 74, 82, 101, 110, 144, 158, 166, 170, 189, 194, 215, 220, 236, 260, 267, 279, 304, 339, 346, 368, 419, 434, 444, 481, 518, 578, 610, 616, 665, 690, 722, 746, 750, 804, 823, 832, 863, 877, 885, 903, 961, 977, 997, 1036, 1056, 1072, 1104, 1121, 1127, 1128, 1155, 1170, 1186, 1186, 1196, 1219, 1226, 1253, 1256, 1279, 1294, 1307, 1325, 1334, 1338, 1354, 1369, 1372, 1412, 1418, 1431, 1468, 1477, 1483, 1496, 1497, 1501, 1503, 1506, 1507, 1509, 1519, 1528, 1804, 1827, 3021, 3032, 3037, 3049, 3067, 3074, 3079, 3092, 3099, 3102, 3111, 3119, 3131, 3136, 3151, 3159, 3162, 3185, 3770
Zero-point energy: 819 kJ/mol
Entropy at 298.15 K (vibrations below 60 cm^-1 counted as 60): 620.3 J/(mol K)
Rotational constants (GHz): 0.650, 0.225, 0.204

## CCCN(C)[C@]1(F)CC[C@@](C(=O)O)(C(=O)OC)[C@@H]1Cl, C12H19ClFNO4

Frequencies (harmonic, cm-1): 32, 39, 50, 69, 78, 81, 98, 110, 128, 149, 158, 169, 190, 195, 216, 223, 240, 258, 270, 292, 314, 323, 349, 376, 391, 407, 428, 497, 552, 590, 598, 634, 645, 699, 721, 748, 751, 803, 817, 843, 847, 866, 883, 904, 958, 979, 1003, 1032, 1056, 1069, 1104, 1106, 1127, 1146, 1158, 1173, 1184, 1185, 1195, 1221, 1231, 1249, 1267, 1272, 1286, 1314, 1320, 1325, 1333, 1343, 1373, 1375, 1411, 1418, 1429, 1466, 1477, 1486, 1496, 1497, 1502, 1506, 1506, 1509, 1515, 1519, 1531, 1789, 1827, 3013, 3033, 3037, 3050, 3067, 3078, 3085, 3093, 3098, 3107, 3113, 3119, 3135, 3141, 3152, 3162, 3177, 3182, 3766
Zero-point energy: 819 kJ/mol
Entropy at 298.15 K (vibrations below 60 cm^-1 counted as 60): 621.5 J/(mol K)
Rotational constants (GHz): 0.472, 0.288, 0.251

## CS[C@]1(O)CC[C@H](F)C[C@H]1C(F)F, C8H13F3OS

Frequencies (harmonic, cm-1): 70, 83, 89, 119, 148, 166, 193, 215, 227, 263, 301, 345, 350, 378, 402, 409, 449, 479, 535, 600, 676, 725, 744, 749, 803, 862, 909, 918, 956, 975, 982, 999, 1020, 1032, 1081, 1084, 1117, 1146, 1164, 1176, 1198, 1260, 1288, 1323, 1327, 1353, 1353, 1383, 1387, 1397, 1404, 1412, 1420, 1435, 1474, 1477, 1487, 1493, 1497, 3054, 3059, 3063, 3069, 3071, 3083, 3110, 3124, 3128, 3130, 3148, 3155, 3808
Zero-point energy: 552 kJ/mol
Entropy at 298.15 K (vibrations below 60 cm^-1 counted as 60): 475.5 J/(mol K)
Rotational constants (GHz): 0.773, 0.670, 0.446

## CS[C@]1(O)CC[C@H](F)C[C@@H]1C(F)F, C8H13F3OS

Frequencies (harmonic, cm-1): 63, 76, 88, 122, 160, 170, 184, 227, 256, 290, 311, 333, 356, 368, 414, 444, 464, 476, 516, 555, 575, 631, 651, 746, 807, 879, 917, 967, 978, 985, 1007, 1041, 1071, 1085, 1092, 1118, 1125, 1156, 1164, 1169, 1193, 1261, 1282, 1297, 1326, 1344, 1349, 1355, 1375, 1388, 1406, 1415, 1419, 1449, 1477, 1490, 1493, 1504, 1511, 3036, 3039, 3042, 3053, 3055, 3059, 3109, 3112, 3114, 3119, 3145, 3156, 3809
Zero-point energy: 552 kJ/mol
Entropy at 298.15 K (vibrations below 60 cm^-1 counted as 60): 475.6 J/(mol K)
Rotational constants (GHz): 0.745, 0.659, 0.428

## CS[C@]1(O)CC[C@@H](F)C[C@@H]1C(F)F, C8H13F3OS

Frequencies (harmonic, cm-1): 67, 75, 90, 115, 152, 170, 173, 207, 254, 294, 314, 343, 373, 391, 418, 438, 454, 526, 533, 534, 581, 631, 723, 746, 819, 860, 887, 955, 975, 985, 987, 1002, 1048, 1083, 1090, 1107, 1122, 1141, 1162, 1174, 1193, 1251, 1279, 1305, 1334, 1347, 1364, 1380, 1388, 1392, 1405, 1406, 1413, 1450, 1473, 1477, 1486, 1492, 1505, 3047, 3050, 3053, 3060, 3063, 3079, 3105, 3111, 3113, 3115, 3146, 3156, 3812
Zero-point energy: 552 kJ/mol
Entropy at 298.15 K (vibrations below 60 cm^-1 counted as 60): 475.1 J/(mol K)
Rotational constants (GHz): 0.731, 0.724, 0.454

## CS[C@H](O)OCC[C@H]1CC[C@@H](C(F)F)[C@H](C(C)C)[C@H](Cl)C1, C15H27ClF2O2S

Frequencies (harmonic, cm-1): 25, 29, 35, 50, 56, 69, 84, 94, 121, 138, 141, 160, 168, 184, 188, 212, 219, 231, 250, 270, 279, 291, 303, 317, 327, 341, 347, 357, 392, 418, 436, 455, 458, 494, 534, 563, 581, 608, 629, 638, 713, 726, 796, 814, 828, 858, 871, 891, 904, 933, 939, 968, 973, 976, 978, 998, 1006, 1035, 1045, 1064, 1067, 1080, 1090, 1099, 1124, 1134, 1140, 1152, 1157, 1181, 1196, 1202, 1239, 1245, 1255, 1258, 1274, 1282, 1289, 1306, 1320, 1328, 1333, 1342, 1349, 1357, 1362, 1371, 1384, 1387, 1396, 1409, 1410, 1415, 1416, 1418, 1426, 1431, 1440, 1449, 1479, 1482, 1489, 1491, 1493, 1500, 1505, 1507, 1512, 1529, 1535, 2979, 3014, 3024, 3027, 3028, 3031, 3033, 3038, 3043, 3046, 3051, 3057, 3069, 3070, 3078, 3080, 3085, 3098, 3098, 3106, 3108, 3108, 3131, 3133, 3134, 3157, 3812
Zero-point energy: 1085 kJ/mol
Entropy at 298.15 K (vibrations below 60 cm^-1 counted as 60): 678.1 J/(mol K)
Rotational constants (GHz): 0.342, 0.177, 0.153